**Geometry, computed (gas phase, Å, at the energy minimum)**

28
C10H16O2
H 2.0712 1.6227 3.1506
C -1.9539 -0.3450 -3.6318
C 0.8675 1.2483 1.4262
H -1.3463 -2.0071 -1.0773
H 1.4400 -0.5475 2.3409
H 1.3268 -3.3323 -3.2274
C 0.2963 -1.6944 -2.3910
O -0.4500 1.8186 4.0061
C 0.2842 2.7936 3.2887
H 0.9394 -0.9437 -2.8365
H 0.3546 1.6957 0.5823
H -2.4358 0.2977 -1.6910
H -0.1250 -3.7436 -2.1607
C 1.4117 2.1685 2.4740
H -0.3766 3.3665 2.6298
H 0.6894 3.4750 4.0339
H -2.7044 0.2657 -4.1116
C 0.3703 -1.0271 0.4928
C -1.8077 -0.3325 -2.3092
H -1.3367 -0.9682 -4.2639
C 0.9300 -0.0812 1.5036
C 0.5137 -2.9902 -2.6037
H 1.9915 2.9692 2.0091
H 1.1820 -1.6235 0.0600
O -0.3147 -0.3155 -0.5131
H -0.3153 -1.7337 0.9805
C -0.8181 -1.1621 -1.5427
H -0.6843 1.1261 3.3815
SMILES: C=CC(C=C)OC/C=C/CCO